Calculated enthalpies of isomers (isolated molecules, 298.15 K):

C5H6FN (±0.7 kJ/mol)

isomer               ΔH relative to the lowest isomer listed (kJ/mol)
C#CC[C@@H]1C[N@@]1F  0.0
C#CC[C@@H]1C[N@]1F   6.9

C9H15NO (±0.9 kJ/mol)

isomer               ΔH relative to the lowest isomer listed (kJ/mol)
CC(C)(C)/C=C/OCCC#N  0.0
CC(C)(C)/C=C\OCCC#N  10.3

C3H7NO2S (±0.7 kJ/mol)

isomer                  ΔH relative to the lowest isomer listed (kJ/mol)
C[C@@H](N=O)[S@@](C)=O  0.0
C[C@@H](N=O)[S@](C)=O   0.4

C4H10FNOS (±1.5 kJ/mol)

isomer                  ΔH relative to the lowest isomer listed (kJ/mol)
C[S@@](=O)[C@H](N)CCF   0.0
C[S@@](=O)[C@@H](F)CCN  19.9
C[S@@](=O)[C@H](CN)CF   19.9

C8H5F3N4O2 (±3 kJ/mol)

isomer                             ΔH relative to the lowest isomer listed (kJ/mol)
NC(=O)c1ccnc2[nH]c(OC(F)(F)F)nc12  0.0
O=C(Oc1cnc[nH]1)n1ccc(C(F)(F)F)n1  181.0
C#CNc1c(NOC(F)(F)F)oc(N)c1C#N      515.9

C5H7NO4 (±0.8 kJ/mol)

isomer                        ΔH relative to the lowest isomer listed (kJ/mol)
CC(=O)O[C@@H]1O[C@H]1C(N)=O   0.0
CC(=O)O[C@@H]1O[C@@H]1C(N)=O  3.0